Geometry (computed, gas phase, Å, at the energy minimum):

28
C10H13N3OS
C -1.450 0.646 1.230
H -0.454 -0.665 -1.814
H 2.880 -1.619 -1.425
H -1.366 0.811 -1.526
H -0.342 -1.067 0.643
H 1.826 -0.284 0.358
C 2.425 -0.683 -1.708
H -4.305 -0.925 1.284
S -1.871 2.403 2.758
H 3.112 1.438 -1.822
C 1.773 0.122 -0.649
C -0.597 0.157 -1.110
O 4.431 -0.599 0.405
N -0.885 1.776 1.599
C -1.102 -0.404 0.219
H 0.528 1.686 -0.391
H -3.022 -0.705 -0.715
N -3.024 1.236 2.795
C -3.228 -0.955 1.424
H 5.038 1.175 -0.313
H -2.312 -2.211 -0.146
N 0.645 0.912 -1.036
H 2.009 -0.611 -2.702
H -3.005 -1.747 2.141
C -2.657 0.342 1.904
C -2.452 -1.160 0.097
C 4.284 0.369 -0.308
C 3.121 0.562 -1.192
SMILES: O=C[C@H]1C[C@@H]1NC[C@@H]1CCc2nsnc21